Computed tautomers (isolated molecules, 298.15 K, ±0.5 kcal/mol)

| tautomer A | tautomer B | ΔH (A to B) (kcal/mol) | ΔG (A to B) (kcal/mol) | B at equilibrium (%) |
| --- | --- | --- | --- | --- |
| CCC(=O)C(=O)[Si](C)(C)C | CC=C(O)C(=O)[Si](C)(C)C | 1.4 | 2.1 | 3 |